Reaction thermochemistry (computed, isolated molecules, 298.15 K, ±0.02 eV):

reaction                                                                  type                                              heat of reaction (eV)  ΔG (eV)
NC(=S)NC(=O)O + methanol, CO → COC(=O)NC(N)=S + water, O                  esterification with methanol                      -0.220                 -0.175
NC(=S)NC1CC1 + hydrogen, [H][H] → CCCNC(N)=S                              opening of the three-membered ring with hydrogen  -1.538                 -1.209
NC(=S)NC1CCC1 + chlorine, ClCl → NC(=S)NC1CCC1Cl + hydrogen chloride, Cl  chlorination of a saturated carbon                -1.433                 -1.391
NC(=S)NC1CO1 + chlorine, ClCl → NC(=S)NC1OC1Cl + hydrogen chloride, Cl    chlorination of a saturated carbon                -1.313                 -1.290